Isomers (computed, gas phase, 298.15 K)

C4H6N2O2 (±0.4 kcal/mol):

| isomer | enthalpy above the lowest of these (kcal/mol) |
| --- | --- |
| NC(=O)C1=NOCC1 | 0.0 |
| C[C@@H](CC#N)ON=O | 37.6 |
| C[C@@H](CC#N)[N+](=O)[O-] | 38.0 |
| C=C(N)/C=C/[N+](=O)[O-] | 56.6 |
| C=C(/C=C\N)[N+](=O)[O-] | 57.8 |
| C=CCC(=N)[N+](=O)[O-] | 58.2 |
| C=C[C@@H]1N[C@H]1[N+](=O)[O-] | 73.9 |
| NCC#CC[N+](=O)[O-] | 81.2 |

C9H13BOS (±0.5 kcal/mol):

| isomer | enthalpy above the lowest of these (kcal/mol) |
| --- | --- |
| COc1ccc(BCSC)cc1 | 0.0 |
| Cc1ccc(CB[S@@](C)=O)cc1 | 2.9 |

C14H21N9O (±0.3 kcal/mol):

| isomer | enthalpy above the lowest of these (kcal/mol) |
| --- | --- |
| Cc1nncn1[C@@H](C)C[C@](C)(CN)n1ncc(C#N)c1NC(N)=O | 0.0 |
| Cc1nncn1[C@@H](C)C[C@@](C)(CN)n1ncc(C#N)c1NC(N)=O | 2.2 |

C9H15F2NO (±0.2 kcal/mol):

| isomer | enthalpy above the lowest of these (kcal/mol) |
| --- | --- |
| FC(F)[C@@H]1N[C@@H]2CCCC[C@H]2CO1 | 0.0 |
| FC(F)[C@@H]1N[C@@H]2CCCC[C@@H]2CO1 | 1.7 |
| FC(F)[C@@H]1N[C@H]2CCCC[C@H]2CO1 | 4.3 |
| FC(F)[C@@H]1N[C@H]2CCCC[C@@H]2CO1 | 6.3 |

C7H8FNO (±0.2 kcal/mol):

| isomer | enthalpy above the lowest of these (kcal/mol) |
| --- | --- |
| NC(=O)/C=C/C=C/C=C/F | 0.0 |
| NC(=O)/C=C/C=C\C=C/F | 0.9 |
| NC(=O)/C=C/C=C\C=C\F | 1.4 |

C10H16N6O3S (±0.9 kcal/mol):

| isomer | enthalpy above the lowest of these (kcal/mol) |
| --- | --- |
| CC(=O)N[C@@H]1CCN[C@H](C(=O)NCc2nnsn2)[C@H]1O | 0.0 |
| CCN(Cc1coc(CCS(N)(=O)=O)c1)c1nnn[nH]1 | 46.9 |
| CO/C(=C(\C)[C@@H]1C[C@H](C[N+](=O)[O-])NCN1)c1nnns1 | 122.9 |